# Electron affinities of radicals, calculated (gas phase, 298.15 K, ±2 kJ/mol)

radical: anion | electron affinity (kJ/mol)
[CH2]S(=O)(=O)C1CCN(C(=O)O)C1: [CH2-]S(=O)(=O)C1CCN(C(=O)O)C1 | 257.3
CS(=O)(=O)[C]1CCN(C(=O)O)C1: CS(=O)(=O)[C-]1CCN(C(=O)O)C1 | 221.1
CS(=O)(=O)C1CCN(C([O])=O)C1: CS(=O)(=O)C1CCN(C(=O)[O-])C1 | 369.5
COS(=O)(=O)c1cccc(B([O])O)c1: COS(=O)(=O)c1cccc(B([O-])O)c1 | 365.4